Torsional profiles (computed, gas phase, the rest relaxed at each angle, atoms numbered as in the SMILES, hydrogens last, machine-learned potential, ±0.1 kcal/mol):

CO[C@@H]1C(=O)N[C@@H]1c1ccncc1:

N6-C7-C8-C9 angle (degrees),torsional energy (kcal/mol)
0,0.4
30,1.7
60,3.9
90,3.0
120,0.9
150,0.0
180,0.4
210,1.9
240,4.0
270,3.2
300,1.0
330,0.0

N/N=C/S:

N2-C3-S4-H8 angle (degrees),torsional energy (kcal/mol)
0,0.0
30,1.0
60,2.6
90,3.0
120,2.1
150,1.1
180,0.9
210,1.1
240,2.1
270,3.0
300,2.6
330,1.0

C/C=C/c1cccc(Cl)c1:

C2-C3-C4-C5 angle (degrees),torsional energy (kcal/mol)
0,0.1
30,0.3
60,2.0
90,3.4
120,1.9
150,0.2
180,0.0
210,0.2
240,1.9
270,3.4
300,2.0
330,0.3

N#C[C@@H]1NC(=O)[C@@H]1c1ccc(Cl)cc1:

C5-C7-C8-C9 angle (degrees),torsional energy (kcal/mol)
0,0.1
30,0.5
60,2.4
90,2.8
120,0.8
150,0.0
180,0.1
210,0.5
240,2.5
270,3.0
300,0.9
330,0.0

C=CC/C=C/Br:

C1-C2-C3-C4 angle (degrees),torsional energy (kcal/mol)
0,0.2
30,0.5
60,1.9
90,0.8
120,0.0
150,1.1
180,2.3
210,1.1
240,0.0
270,0.8
300,1.9
330,0.5